Bond dissociation enthalpy by substituent, computed (gas phase, 298.15 K, ±1.9 kJ/mol)

{"substituent": "hydroxymethyl", "molecule": "COC(=O)NCCO", "product": "COC(=O)N[CH]CO + [H]", "bond_dissociation_enthalpy_kj_per_mol": 392.0}
{"substituent": "cyclopropyl", "molecule": "COC(=O)NCC1CC1", "product": "COC(=O)N[CH]C1CC1 + [H]", "bond_dissociation_enthalpy_kj_per_mol": 388.9}
{"substituent": "nitro", "molecule": "COC(=O)NC[N+](=O)[O-]", "product": "COC(=O)N[CH][N+](=O)[O-] + [H]", "bond_dissociation_enthalpy_kj_per_mol": 370.9}
{"substituent": "acetyl", "molecule": "COC(=O)NCC(C)=O", "product": "COC(=O)N[CH]C(C)=O + [H]", "bond_dissociation_enthalpy_kj_per_mol": 338.5}
{"substituent": "tert-butyl", "molecule": "COC(=O)NCC(C)(C)C", "product": "COC(=O)N[CH]C(C)(C)C + [H]", "bond_dissociation_enthalpy_kj_per_mol": 397.8}
{"substituent": "acetoxy", "molecule": "COC(=O)NCOC(C)=O", "product": "COC(=O)N[CH]OC(C)=O + [H]", "bond_dissociation_enthalpy_kj_per_mol": 417.9}
{"substituent": "amino", "molecule": "COC(=O)NCN", "product": "COC(=O)N[CH]N + [H]", "bond_dissociation_enthalpy_kj_per_mol": 394.8}
{"substituent": "aminomethyl", "molecule": "COC(=O)NCCN", "product": "COC(=O)N[CH]CN + [H]", "bond_dissociation_enthalpy_kj_per_mol": 387.3}

{"substituent": "methoxy", "molecule": "COc1cc(C)no1", "product": "COc1[c]c(C)no1 + [H]", "bond_dissociation_enthalpy_kj_per_mol": 512.4}
{"substituent": "cyclopropyl", "molecule": "Cc1cc(C2CC2)on1", "product": "Cc1[c]c(C2CC2)on1 + [H]", "bond_dissociation_enthalpy_kj_per_mol": 504.8}
{"substituent": "methylsulfonyl", "molecule": "Cc1cc(S(C)(=O)=O)on1", "product": "Cc1[c]c(S(C)(=O)=O)on1 + [H]", "bond_dissociation_enthalpy_kj_per_mol": 513.2}
{"substituent": "ethyl", "molecule": "CCc1cc(C)no1", "product": "CCc1[c]c(C)no1 + [H]", "bond_dissociation_enthalpy_kj_per_mol": 505.1}
{"substituent": "cyano", "molecule": "Cc1cc(C#N)on1", "product": "Cc1[c]c(C#N)on1 + [H]", "bond_dissociation_enthalpy_kj_per_mol": 510.8}
{"substituent": "aminomethyl", "molecule": "Cc1cc(CN)on1", "product": "Cc1[c]c(CN)on1 + [H]", "bond_dissociation_enthalpy_kj_per_mol": 505.7}
{"substituent": "hydroxy", "molecule": "Cc1cc(O)on1", "product": "Cc1[c]c(O)on1 + [H]", "bond_dissociation_enthalpy_kj_per_mol": 515.2}
{"substituent": "methylthio", "molecule": "CSc1cc(C)no1", "product": "CSc1[c]c(C)no1 + [H]", "bond_dissociation_enthalpy_kj_per_mol": 508.2}

{"substituent": "dimethylphosphino", "molecule": "CP(C)C#CCc1ccc(C(F)(F)F)cc1", "product": "[C]#CP(C)C + [CH2]c1ccc(C(F)(F)F)cc1", "bond_dissociation_enthalpy_kj_per_mol": 431.4}
{"substituent": "isopropenyl", "molecule": "C=C(C)C#CCc1ccc(C(F)(F)F)cc1", "product": "[C]#CC(=C)C + [CH2]c1ccc(C(F)(F)F)cc1", "bond_dissociation_enthalpy_kj_per_mol": 459.2}
{"substituent": "H", "molecule": "C#CCc1ccc(C(F)(F)F)cc1", "product": "[C]#C + [CH2]c1ccc(C(F)(F)F)cc1", "bond_dissociation_enthalpy_kj_per_mol": 466.2}
{"substituent": "fluoro", "molecule": "FC#CCc1ccc(C(F)(F)F)cc1", "product": "[C]#CF + [CH2]c1ccc(C(F)(F)F)cc1", "bond_dissociation_enthalpy_kj_per_mol": 460.6}
{"substituent": "silyl", "molecule": "FC(F)(F)c1ccc(CC#C[SiH3])cc1", "product": "[CH2]c1ccc(C(F)(F)F)cc1 + [C]#C[SiH3]", "bond_dissociation_enthalpy_kj_per_mol": 463.6}
{"substituent": "hydroxymethyl", "molecule": "OCC#CCc1ccc(C(F)(F)F)cc1", "product": "[C]#CCO + [CH2]c1ccc(C(F)(F)F)cc1", "bond_dissociation_enthalpy_kj_per_mol": 468.5}